Isomers, computed (gas phase, 298.15 K):

C13H21ClN4O3S (±0.9 kcal/mol):

{"isomer": "OCCc1nc(Cl)nn1C[C@@H]1[C@@H]2CCCS[C@H]2CO[C@H]1NO", "relative_enthalpy_kcal_per_mol": 42.3}
{"isomer": "CCOCC(=O)Nc1nc(Cl)nn1[C@@H](C)[C@@H]1CC[C@@H](O)CS1", "relative_enthalpy_kcal_per_mol": 0.0}

C6H9F2NO (±0.5 kcal/mol):

{"isomer": "C=CCC/C(=N\\O)C(F)F", "relative_enthalpy_kcal_per_mol": 46.4}
{"isomer": "NC/C=C/C(=O)CC(F)F", "relative_enthalpy_kcal_per_mol": 11.7}
{"isomer": "O=C[C@@H]1NCC[C@H]1C(F)F", "relative_enthalpy_kcal_per_mol": 6.3}
{"isomer": "C=CCC(=O)NCC(F)F", "relative_enthalpy_kcal_per_mol": 0.0}

C11H20OSi (±0.2 kcal/mol):

{"isomer": "C=C(C)[C@@H]1CC[C@@H]([Si](C)(C)C)C1=O", "relative_enthalpy_kcal_per_mol": 0.2}
{"isomer": "C=C(C)[C@@H]1CC[C@H]([Si](C)(C)C)C1=O", "relative_enthalpy_kcal_per_mol": 0.0}

C9H13NOS (±0.5 kcal/mol):

{"isomer": "C#C[C@@]1(CN)CC[C@H]2OSC[C@H]21", "relative_enthalpy_kcal_per_mol": 70.0}
{"isomer": "CO/C=C/N(C)Cc1cccs1", "relative_enthalpy_kcal_per_mol": 55.3}
{"isomer": "NC[C@@H](Cc1cccs1)[C@@H]1CO1", "relative_enthalpy_kcal_per_mol": 47.9}
{"isomer": "CN(/C=C/CO)Cc1cccs1", "relative_enthalpy_kcal_per_mol": 43.4}
{"isomer": "N#C[C@@]1(CO)[C@@H]2[C@H]1CCC[C@@H]2S", "relative_enthalpy_kcal_per_mol": 36.2}
{"isomer": "CN(C)CC(=O)Cc1cccs1", "relative_enthalpy_kcal_per_mol": 32.0}
{"isomer": "CSc1cccc(OCCN)c1", "relative_enthalpy_kcal_per_mol": 26.6}
{"isomer": "OCCCSCc1ccncc1", "relative_enthalpy_kcal_per_mol": 21.7}
{"isomer": "CSc1cccc(NCCO)c1", "relative_enthalpy_kcal_per_mol": 21.5}
{"isomer": "N#C[C@@]12CCCS[C@H]1CCOC2", "relative_enthalpy_kcal_per_mol": 20.8}
{"isomer": "CC(C)(C)c1cc(O)nc(S)c1", "relative_enthalpy_kcal_per_mol": 0.7}
{"isomer": "CC(C)(C)c1cscc1C(N)=O", "relative_enthalpy_kcal_per_mol": 0.0}